Tautomeric equilibria (calculated, isolated molecules, 298.15 K, from a machine-learned potential, ±2 kJ/mol):

tautomer A: tautomer B, ΔH (A to B) (kJ/mol), ΔG (A to B) (kJ/mol), B at equilibrium (%)
CCC1=C(O)OC(N(C)C)C1: CCC1CC(N(C)C)OC1=O, -95.6, -94.4, >99
CCC1=C(O)OC(N)C1: CCC1CC(N)OC1=O, -102.6, -98.7, >99
CCC1CC(N=C(C)O)C(=O)O1: CCC1CC(NC(C)=O)C(=O)O1, -45.7, -51.5, >99
C=C(O)NC1CC(CC)OC1=O: CCC1CC(NC(C)=O)C(=O)O1, -109.2, -115.2, >99
C=C(O)NC1=C(O)OC(CC)C1: CCC1CC(NC(C)=O)C(=O)O1, -214.3, -214.1, >99
CCC1CC(NC(C)=O)=C(O)O1: CCC1CC(NC(C)=O)C(=O)O1, -87.7, -90.7, >99